Conformers, computed (gas phase, atoms numbered as in the SMILES, hydrogens last, ±0.4 kJ/mol):

CO[C@@](O)(F)C[N+](=O)[O-]:

{"conformer": "1", "shape": "C1-O2-C3-O4 -51°; O2-C3-O4-H13 -170°; O2-C3-C6-N7 -172°; C3-C6-N7-O8 139°; hydrogen bond O4-H···O9 1.96 Å", "energy_above_the_lowest_kj_per_mol": 0.00}
{"conformer": "2", "shape": "C1-O2-C3-O4 -51°; O2-C3-O4-H13 -77°; O2-C3-C6-N7 61°; C3-C6-N7-O8 45°; hydrogen bond O4-H···O8 1.95 Å", "energy_above_the_lowest_kj_per_mol": 3.45}
{"conformer": "3", "shape": "C1-O2-C3-O4 -175°; O2-C3-O4-H13 -76°; O2-C3-C6-N7 53°; C3-C6-N7-O8 56°; hydrogen bond O4-H···O8 2.05 Å", "energy_above_the_lowest_kj_per_mol": 16.39}
{"conformer": "4", "shape": "C1-O2-C3-O4 60°; O2-C3-O4-H13 56°; O2-C3-C6-N7 -51°; C3-C6-N7-O8 -89°", "energy_above_the_lowest_kj_per_mol": 20.54}
{"conformer": "5", "shape": "C1-O2-C3-O4 -48°; O2-C3-O4-H13 104°; O2-C3-C6-N7 65°; C3-C6-N7-O8 -93°", "energy_above_the_lowest_kj_per_mol": 24.70}

CO[C@@](O)(F)C[Si](C)(C)C:

{"conformer": "1", "shape": "C1-O2-C3-O4 -173°; O2-C3-O4-H14 45°; O2-C3-C6-Si7 56°; C3-C6-Si7-C8 56°", "energy_above_the_lowest_kj_per_mol": 0.00}
{"conformer": "2", "shape": "C1-O2-C3-O4 -176°; O2-C3-O4-H14 36°; O2-C3-C6-Si7 -178°; C3-C6-Si7-C8 73°", "energy_above_the_lowest_kj_per_mol": 1.61}
{"conformer": "3", "shape": "C1-O2-C3-O4 -54°; O2-C3-O4-H14 86°; O2-C3-C6-Si7 54°; C3-C6-Si7-C8 40°", "energy_above_the_lowest_kj_per_mol": 3.50}
{"conformer": "4", "shape": "C1-O2-C3-O4 -53°; O2-C3-O4-H14 87°; O2-C3-C6-Si7 66°; C3-C6-Si7-C8 -178°", "energy_above_the_lowest_kj_per_mol": 3.84}
{"conformer": "5", "shape": "C1-O2-C3-O4 -50°; O2-C3-O4-H14 84°; O2-C3-C6-Si7 -47°; C3-C6-Si7-C8 -163°", "energy_above_the_lowest_kj_per_mol": 4.27}

COC(O)(O)Cc1ccc(C)cc1:

{"conformer": "1", "shape": "C1-O2-C3-O4 -60°; O2-C3-O4-H17 -70°; O2-C3-O5-H18 -126°; O2-C3-C6-C7 67°; C3-C6-C7-C8 -83°", "energy_above_the_lowest_kj_per_mol": 0.00}
{"conformer": "2", "shape": "C1-O2-C3-O4 -51°; O2-C3-O4-H17 174°; O2-C3-O5-H18 55°; O2-C3-C6-C7 -175°; C3-C6-C7-C8 95°", "energy_above_the_lowest_kj_per_mol": 3.57}
{"conformer": "3", "shape": "C1-O2-C3-O4 174°; O2-C3-O4-H17 44°; O2-C3-O5-H18 69°; O2-C3-C6-C7 -63°; C3-C6-C7-C8 95°", "energy_above_the_lowest_kj_per_mol": 4.31}
{"conformer": "4", "shape": "C1-O2-C3-O4 54°; O2-C3-O4-H17 -166°; O2-C3-O5-H18 -67°; O2-C3-C6-C7 -178°; C3-C6-C7-C8 -95°", "energy_above_the_lowest_kj_per_mol": 5.75}

COC(O)(O)Cc1ccncc1:

{"conformer": "1", "shape": "C1-O2-C3-O4 63°; O2-C3-O4-H16 58°; O2-C3-O5-H17 107°; O2-C3-C6-C7 -63°; C3-C6-C7-C8 86°", "energy_above_the_lowest_kj_per_mol": 0.00}
{"conformer": "2", "shape": "C1-O2-C3-O4 -57°; O2-C3-O4-H16 -71°; O2-C3-O5-H17 -28°; O2-C3-C6-C7 58°; C3-C6-C7-C8 78°", "energy_above_the_lowest_kj_per_mol": 3.18}
{"conformer": "3", "shape": "C1-O2-C3-O4 -168°; O2-C3-O4-H16 53°; O2-C3-O5-H17 179°; O2-C3-C6-C7 -177°; C3-C6-C7-C8 97°", "energy_above_the_lowest_kj_per_mol": 3.96}
{"conformer": "4", "shape": "C1-O2-C3-O4 70°; O2-C3-O4-H16 44°; O2-C3-O5-H17 98°; O2-C3-C6-C7 64°; C3-C6-C7-C8 87°", "energy_above_the_lowest_kj_per_mol": 5.44}

CO[C@@](O)(S)CC(=O)O:

{"conformer": "1", "shape": "C1-O2-C3-O4 -49°; O2-C3-O4-H13 -74°; O2-C3-S5-H14 50°; O2-C3-C6-C7 64°; C3-C6-C7-O8 40°; hydrogen bond O4-H···O8 1.91 Å", "energy_above_the_lowest_kj_per_mol": 0.00}
{"conformer": "2", "shape": "C1-O2-C3-O4 -50°; O2-C3-O4-H13 -165°; O2-C3-S5-H14 67°; O2-C3-C6-C7 -173°; C3-C6-C7-O8 128°", "energy_above_the_lowest_kj_per_mol": 11.03}
{"conformer": "3", "shape": "C1-O2-C3-O4 -57°; O2-C3-O4-H13 -67°; O2-C3-S5-H14 -107°; O2-C3-C6-C7 51°; C3-C6-C7-O8 -129°", "energy_above_the_lowest_kj_per_mol": 12.66}
{"conformer": "4", "shape": "C1-O2-C3-O4 -52°; O2-C3-O4-H13 96°; O2-C3-S5-H14 175°; O2-C3-C6-C7 179°; C3-C6-C7-O8 18°", "energy_above_the_lowest_kj_per_mol": 12.82}
{"conformer": "5", "shape": "C1-O2-C3-O4 -55°; O2-C3-O4-H13 81°; O2-C3-S5-H14 52°; O2-C3-C6-C7 -56°; C3-C6-C7-O8 -24°", "energy_above_the_lowest_kj_per_mol": 15.00}

CO[C@@](O)(S)CCCO:

{"conformer": "1", "shape": "C1-O2-C3-O4 -47°; O2-C3-O4-H13 -74°; O2-C3-S5-H14 -146°; O2-C3-C6-C7 57°; C3-C6-C7-C8 81°; hydrogen bond O4-H···O9 1.75 Å", "energy_above_the_lowest_kj_per_mol": 0.00}
{"conformer": "2", "shape": "C1-O2-C3-O4 -55°; O2-C3-O4-H13 -77°; O2-C3-S5-H14 54°; O2-C3-C6-C7 -69°; C3-C6-C7-C8 56°; hydrogen bond O9-H···O2 2.06 Å", "energy_above_the_lowest_kj_per_mol": 4.37}
{"conformer": "3", "shape": "C1-O2-C3-O4 -48°; O2-C3-O4-H13 -103°; O2-C3-S5-H14 -144°; O2-C3-C6-C7 -175°; C3-C6-C7-C8 -56°; hydrogen bond O4-H···O9 1.93 Å", "energy_above_the_lowest_kj_per_mol": 5.00}
{"conformer": "4", "shape": "C1-O2-C3-O4 66°; O2-C3-O4-H13 62°; O2-C3-S5-H14 -173°; O2-C3-C6-C7 -167°; C3-C6-C7-C8 -57°; hydrogen bond O9-H···O4 2.11 Å", "energy_above_the_lowest_kj_per_mol": 5.32}
{"conformer": "5", "shape": "C1-O2-C3-O4 -48°; O2-C3-O4-H13 83°; O2-C3-S5-H14 -174°; O2-C3-C6-C7 -63°; C3-C6-C7-C8 74°; hydrogen bond O9-H···O2 1.88 Å", "energy_above_the_lowest_kj_per_mol": 7.51}